Conformers of NCNC(=O)Cc1ccco1, computed (isolated molecules, atoms numbered as in the SMILES, hydrogens last, ±0.1 kcal/mol)

conformer,shape,relative energy (kcal/mol)
1,H12-N1-C2-N3 62°; N1-C2-N3-C4 -67°; C2-N3-C4-O5 -3°; N3-C4-C6-C7 -22°; C4-C6-C7-C8 100°,0.00
2,H12-N1-C2-N3 -57°; N1-C2-N3-C4 -68°; C2-N3-C4-O5 -2°; N3-C4-C6-C7 30°; C4-C6-C7-C8 108°,0.06
3,H12-N1-C2-N3 -56°; N1-C2-N3-C4 -69°; C2-N3-C4-O5 -1°; N3-C4-C6-C7 -37°; C4-C6-C7-C8 -107°,0.07
4,H12-N1-C2-N3 -74°; N1-C2-N3-C4 75°; C2-N3-C4-O5 7°; N3-C4-C6-C7 49°; C4-C6-C7-C8 106°,1.67